# Computed electron affinities of radicals (gas phase, 298.15 K, ±0.019 eV)

| radical | anion | electron affinity (eV) |
| --- | --- | --- |
| C=C[N]C(=S)NCl | C=C[N-]C(=S)NCl | 3.172 |
| C=CNC(=S)[N]Cl | C=CNC(=S)[N-]Cl | 3.259 |
| C=C[N]C(N)=S | C=C[N-]C(N)=S | 2.745 |
| C=CNC([NH])=S | C=CNC([NH-])=S | 3.055 |